Reaction enthalpies from bond strengths (calculated, isolated molecules, 298.15 K, bond dissociation enthalpies in kJ/mol, ±2 kJ/mol):

CSCC(=O)OCC#N + hydrogen sulfide (S) -> CSCC(=O)S + N#CCO: ΔH 37.4 kJ/mol
  broken: C-O in CSCC(=O)OCC#N 417.0, S-H in hydrogen sulfide (S) 380.5
  formed: C-S in CSCC(=O)S 311.1, O-H in N#CCO 449.0

C#CC(=C)C=CSC + hydrogen sulfide (S) -> methanethiol (CS) + C#CC(=C)C=CS: ΔH 13.6 kJ/mol
  broken: C-S in C#CC(=C)C=CSC 271.0, S-H in hydrogen sulfide (S) 380.5
  formed: C-S in methanethiol (CS) 311.1, S-H in C#CC(=C)C=CS 326.8

CCCNC(=O)COC + hydrogen fluoride (F) -> fluoromethane (CF) + CCNC(=O)COC: ΔH 59.1 kJ/mol
  broken: C-C in CCCNC(=O)COC 377.8, F-H in hydrogen fluoride (F) 570.3
  formed: C-F in fluoromethane (CF) 461.5, C-H in CCNC(=O)COC 427.5

OCC1C=CC(O)C=C1 + hydrogen fluoride (F) -> OCF + OC1C=CCC=C1: ΔH 26.1 kJ/mol
  broken: C-C in OCC1C=CC(O)C=C1 263.0, F-H in hydrogen fluoride (F) 570.3
  formed: C-F in OCF 487.8, C-H in OC1C=CCC=C1 319.4